Conformers, computed (gas phase, atoms numbered as in the SMILES, hydrogens last, ±0.4 kJ/mol)

O=C(Cc1cnsc1)c1ccc2nnccc2c1:

conformer	shape	relative energy (kJ/mol)
1	O1-C2-C3-C4 102°; C2-C3-C4-C5 134°; O1-C2-C9-C10 5°	0.0
2	O1-C2-C3-C4 -101°; C2-C3-C4-C5 -134°; O1-C2-C9-C10 173°	2.1
3	O1-C2-C3-C4 -104°; C2-C3-C4-C5 49°; O1-C2-C9-C10 -2°	2.2
4	O1-C2-C3-C4 4°; C2-C3-C4-C5 -65°; O1-C2-C9-C10 -2°	3.7
5	O1-C2-C3-C4 -103°; C2-C3-C4-C5 57°; O1-C2-C9-C10 -176°	3.8

C=C[C@H](Cc1ccco1)C(=O)O:

conformer	shape	relative energy (kJ/mol)
1	C1-C2-C3-C4 -119°; C2-C3-C4-C5 176°; C3-C4-C5-C6 101°; C2-C3-C10-O11 73°; C3-C10-O12-H22 179°	0.0
2	C1-C2-C3-C4 -110°; C2-C3-C4-C5 64°; C3-C4-C5-C6 -119°; C2-C3-C10-O11 49°; C3-C10-O12-H22 -178°	2.2
3	C1-C2-C3-C4 -121°; C2-C3-C4-C5 -179°; C3-C4-C5-C6 107°; C2-C3-C10-O11 -114°; C3-C10-O12-H22 -180°	3.0
4	C1-C2-C3-C4 -121°; C2-C3-C4-C5 171°; C3-C4-C5-C6 -110°; C2-C3-C10-O11 63°; C3-C10-O12-H22 180°	4.2
5	C1-C2-C3-C4 -114°; C2-C3-C4-C5 -62°; C3-C4-C5-C6 -89°; C2-C3-C10-O11 166°; C3-C10-O12-H22 -179°	6.2

C=CCOC(=O)[C@H](N)F:

conformer	shape	relative energy (kJ/mol)
1	C1-C2-C3-O4 -124°; C2-C3-O4-C5 -177°; C3-O4-C5-O6 1°; O4-C5-C7-N8 -147°; C5-C7-N8-H16 -49°	0.0
2	C1-C2-C3-O4 -2°; C2-C3-O4-C5 179°; C3-O4-C5-O6 1°; O4-C5-C7-N8 -148°; C5-C7-N8-H16 -175°	0.4
3	C1-C2-C3-O4 -123°; C2-C3-O4-C5 -173°; C3-O4-C5-O6 0°; O4-C5-C7-N8 54°; C5-C7-N8-H16 -58°	1.9
4	C1-C2-C3-O4 117°; C2-C3-O4-C5 -85°; C3-O4-C5-O6 -4°; O4-C5-C7-N8 53°; C5-C7-N8-H16 -58°	2.9
5	C1-C2-C3-O4 6°; C2-C3-O4-C5 -170°; C3-O4-C5-O6 0°; O4-C5-C7-N8 57°; C5-C7-N8-H16 176°	3.1

CP(C)CC(=C=O)[Si](C)(C)C:

conformer	shape	relative energy (kJ/mol)
1	C1-P2-C4-C5 73°; P2-C4-C5-C6 -91°; C4-C5-Si8-C9 -60°	0.0
2	C1-P2-C4-C5 72°; P2-C4-C5-C6 48°; C4-C5-Si8-C9 59°	1.7
3	C1-P2-C4-C5 56°; P2-C4-C5-C6 -71°; C4-C5-Si8-C9 -179°	2.3

CC(C)(C)[C@H]1C=C(S(C)(=O)=O)C1:

conformer	shape	relative energy (kJ/mol)
1	C1-C2-C5-C6 73°; C6-C7-S8-C9 114°	0.0
2	C1-C2-C5-C6 74°; C6-C7-S8-C9 -113°	0.2
3	C1-C2-C5-C6 73°; C6-C7-S8-C9 0°	4.2

O=[N+]([O-])c1ccc(-c2ccc(CF)o2)cc1:

conformer	shape	relative energy (kJ/mol)
1	O1-N2-C4-C5 1°; C6-C7-C8-C9 -177°; C10-C11-C12-F13 104°	0.0
2	O1-N2-C4-C5 1°; C6-C7-C8-C9 -180°; C10-C11-C12-F13 -1°	5.6